Calculated acidities (isolated molecules, 298.15 K, ±3 kJ/mol)

O=C(NCc1ccccc1)NCc1ccccc1

ion formed: atom; deprotonation enthalpy (kJ/mol)
O=C([N-]Cc1ccccc1)NCc1ccccc1: N; 1479.5

CC(=O)C1CCCC1c1ccccc1

[CH2-]C(=O)C1CCCC1c1ccccc1: C; 1514.8
CC(=O)[C-]1CCCC1c1ccccc1: C; 1517.3